**Calculated bonds broken and formed (isolated molecules, 298.15 K, bond dissociation enthalpies in kJ/mol, from a machine-learned potential, ±2 kJ/mol)**

C=CC=C(C=O)Oc1ccccc1 + Br → C=CC=C(Br)C=O + Oc1ccccc1: ΔH -8 kJ/mol
  broken: C-O in C=CC=C(C=O)Oc1ccccc1 337, Br-H in Br 365
  formed: C-Br in C=CC=C(Br)C=O 343, O-H in Oc1ccccc1 367

C=CC=C(C=O)c1ccc(Cl)cc1 + ClCl → C=CC=C(Cl)C=O + Clc1ccc(Cl)cc1: ΔH -74 kJ/mol
  broken: C-C in C=CC=C(C=O)c1ccc(Cl)cc1 494, Cl-Cl in ClCl 242
  formed: C-Cl in C=CC=C(Cl)C=O 404, C-Cl in Clc1ccc(Cl)cc1 406

C=CC=C(C=O)c1ccc(N)cc1 + CCl → CC=CC=C(C=O)c1ccc(N)cc1 + Cl: ΔH -45 kJ/mol
  broken: C-H in C=CC=C(C=O)c1ccc(N)cc1 468, C-Cl in CCl 350
  formed: C-C in CC=CC=C(C=O)c1ccc(N)cc1 432, H-Cl in Cl 431

C=CC=C(CC#N)C(=O)C(C)=O + N → CC(N)=O + C=CC=C(C=O)CC#N: ΔH -41 kJ/mol
  broken: C-C in C=CC=C(CC#N)C(=O)C(C)=O 299, N-H in N 449
  formed: C-N in CC(N)=O 410, C-H in C=CC=C(C=O)CC#N 379